Computed bonds broken and formed (gas phase, 298.15 K, bond dissociation enthalpies in kcal/mol, machine-learned potential, ±0.5 kcal/mol):

CC(=O)Nc1ncno1 + C -> CNC(C)=O + c1ncon1; broken N-C in CC(=O)Nc1ncno1 119.5, C-H in C 104.7; formed N-C in CNC(C)=O 94.3, C-H in c1ncon1 119.4; ΔH 224.2 - 213.7 = 10.5 kcal/mol